**Bond dissociation enthalpies of CC(=O)c1cc(Cc2ccccc2)oc1[N+](=O)[O-] (calculated, gas phase, 298.15 K, some bonds left out, ±0.7 kcal/mol)**

| bond | radicals formed | bond dissociation enthalpy (kcal/mol) |
| --- | --- | --- |
| C-C | [CH3] + O=[C]c1cc(Cc2ccccc2)oc1[N+](=O)[O-] | 86.1 |
| C-C | C[C]=O + O=[N+]([O-])c1[c]cc(Cc2ccccc2)o1 | 102.5 |
| C-C | CC(=O)c1c[c]oc1[N+](=O)[O-] + [CH2]c1ccccc1 | 102.7 |
| C-C | [CH2]c1cc(C(C)=O)c([N+](=O)[O-])o1 + [c]1ccccc1 | 88.2 |
| C-H | [CH2]C(=O)c1cc(Cc2ccccc2)oc1[N+](=O)[O-] + [H] | 95.4 |
| C-H | CC(=O)c1[c]c(Cc2ccccc2)oc1[N+](=O)[O-] + [H] | 122.3 |
| C-H | CC(=O)c1cc([CH]c2ccccc2)oc1[N+](=O)[O-] + [H] | 80.1 |
| C-H | CC(=O)c1cc(Cc2[c]cccc2)oc1[N+](=O)[O-] + [H] | 112.9 |
| C-H | CC(=O)c1cc(Cc2c[c]ccc2)oc1[N+](=O)[O-] + [H] | 112.9 |
| C-H | CC(=O)c1cc(Cc2cc[c]cc2)oc1[N+](=O)[O-] + [H] | 113.2 |